## Reaction thermochemistry, computed (isolated molecules, 298.15 K, ±0.8 kcal/mol)

reaction: type; reaction enthalpy (kcal/mol); ΔG (kcal/mol); log10 K
O=[N+]([O-])c1cc(O)nc2cc(Cl)ccc12 + water (O) → Oc1ccc2ccc(Cl)cc2n1 + nitric acid (O[N+](=O)[O-]): reverse of the nitration of the aromatic ring with nitric acid; 23.9; 22.6; -16.6
O=[N+]([O-])c1cc(Cl)cc2nc(O)ccc12 + water (O) → Oc1ccc2ccc(Cl)cc2n1 + nitric acid (O[N+](=O)[O-]): reverse of the nitration of the aromatic ring with nitric acid; 25.4; 24.0; -17.6
Oc1ccc2ccc(Cl)c(Cl)c2n1 + hydrogen chloride (Cl) → Oc1ccc2ccc(Cl)cc2n1 + chlorine (ClCl): reverse of the chlorination of the aromatic ring; 25.7; 25.1; -18.4
Oc1ccc2c(Cl)cc(Cl)cc2n1 + hydrogen chloride (Cl) → Oc1ccc2ccc(Cl)cc2n1 + chlorine (ClCl): reverse of the chlorination of the aromatic ring; 28.5; 28.0; -20.5
Oc1ccc2c(Cl)cc(Cl)nc2c1 + hydrogen chloride (Cl) → Oc1ccc2ccc(Cl)nc2c1 + chlorine (ClCl): reverse of the chlorination of the aromatic ring; 28.8; 28.3; -20.7
O=[N+]([O-])c1c(O)ccc2ccc(Cl)nc12 + water (O) → Oc1ccc2ccc(Cl)nc2c1 + nitric acid (O[N+](=O)[O-]): reverse of the nitration of the aromatic ring with nitric acid; 25.8; 24.0; -17.6
Oc1cc2nc(Cl)ccc2cc1Cl + hydrogen chloride (Cl) → Oc1ccc2ccc(Cl)nc2c1 + chlorine (ClCl): reverse of the chlorination of the aromatic ring; 29.1; 28.5; -20.9
O=[N+]([O-])c1cc(O)cc2nc(Cl)ccc12 + water (O) → Oc1ccc2ccc(Cl)nc2c1 + nitric acid (O[N+](=O)[O-]): reverse of the nitration of the aromatic ring with nitric acid; 25.5; 24.1; -17.7